Enthalpies of isomers of C10H11FN2 (calculated, gas phase, 298.15 K, ±2 kJ/mol)

isomer,relative enthalpy (kJ/mol)
C=C[C@H](N/C=C\F)c1ccncc1,206.9
Nc1ccc(/C=C/C=N/CF)cc1,108.3
N#Cc1ccc([C@H](N)CCF)cc1,64.3
N#Cc1ccc(C[C@H](F)CN)cc1,55.2
CC(C)c1ccc2nc(F)[nH]c2c1,0.0